Electron affinities of radicals, computed (gas phase, 298.15 K, machine-learned potential, ±0.5 kcal/mol)

radical,anion,electron affinity (kcal/mol)
[CH2]C(=O)OCS(=O)(=O)NCF,[CH2-]C(=O)OCS(=O)(=O)NCF,61.1
CC(=O)O[CH]S(=O)(=O)NCF,CC(=O)O[CH-]S(=O)(=O)NCF,53.0
CC(=O)OCS(=O)(=O)[N]CF,CC(=O)OCS(=O)(=O)[N-]CF,88.3